Computed vibrations (isolated molecules, harmonic)

CN(C)[C@@H]1C[C@H](Cl)C(=O)O1, C6H10ClNO2

Frequencies (harmonic, cm-1): 58, 64, 105, 181, 206, 212, 246, 299, 330, 394, 431, 489, 522, 598, 639, 710, 782, 845, 908, 944, 1009, 1024, 1073, 1095, 1122, 1144, 1177, 1186, 1205, 1240, 1264, 1311, 1327, 1350, 1372, 1443, 1450, 1486, 1492, 1498, 1513, 1514, 1530, 1859, 3002, 3011, 3070, 3084, 3092, 3098, 3107, 3131, 3145, 3161
Zero-point energy: 428 kJ/mol
Entropy at 298.15 K (vibrations below 60 cm^-1 counted as 60): 419.1 J/(mol K)
Rotational constants (GHz): 2.296, 0.680, 0.602

CN(C)[C@@H]1C[C@@H](F)C(=O)O1, C6H10FNO2

Frequencies (harmonic, cm-1): 66, 85, 126, 219, 245, 261, 274, 294, 356, 419, 434, 504, 580, 594, 708, 780, 804, 840, 932, 978, 1013, 1072, 1074, 1122, 1124, 1142, 1188, 1198, 1211, 1254, 1308, 1328, 1350, 1370, 1404, 1431, 1445, 1480, 1494, 1496, 1510, 1517, 1532, 1860, 2986, 3004, 3084, 3090, 3092, 3096, 3119, 3132, 3135, 3156
Zero-point energy: 433 kJ/mol
Entropy at 298.15 K (vibrations below 60 cm^-1 counted as 60): 402.6 J/(mol K)
Rotational constants (GHz): 2.452, 0.951, 0.831

CN(C)[C@@H]1C[C@H](F)C(=O)O1, C6H10FNO2

Frequencies (harmonic, cm-1): 62, 71, 108, 188, 208, 246, 272, 328, 355, 410, 438, 525, 551, 605, 646, 735, 810, 864, 913, 997, 1026, 1073, 1102, 1122, 1138, 1162, 1184, 1193, 1217, 1250, 1296, 1336, 1342, 1373, 1405, 1444, 1450, 1486, 1493, 1498, 1512, 1515, 1531, 1865, 3003, 3011, 3060, 3072, 3093, 3095, 3107, 3132, 3145, 3160
Zero-point energy: 432 kJ/mol
Entropy at 298.15 K (vibrations below 60 cm^-1 counted as 60): 408.8 J/(mol K)
Rotational constants (GHz): 2.542, 0.879, 0.774

CN(C)[C@@H]1C[C@@H](O)OC1=O, C6H11NO3

Frequencies (harmonic, cm-1): 66, 92, 120, 185, 232, 244, 262, 350, 356, 388, 427, 471, 500, 545, 605, 712, 786, 813, 903, 928, 963, 1036, 1056, 1071, 1105, 1123, 1135, 1157, 1195, 1206, 1236, 1256, 1308, 1323, 1339, 1395, 1405, 1444, 1454, 1474, 1488, 1494, 1506, 1518, 1532, 1848, 2993, 3003, 3066, 3085, 3087, 3093, 3103, 3120, 3127, 3161, 3830
Zero-point energy: 465 kJ/mol
Entropy at 298.15 K (vibrations below 60 cm^-1 counted as 60): 407.1 J/(mol K)
Rotational constants (GHz): 2.368, 0.996, 0.881

CN(C)[C@@H]1CCC(=O)O1, C6H11NO2

Frequencies (harmonic, cm-1): 84, 92, 157, 227, 248, 272, 299, 395, 436, 493, 545, 559, 660, 760, 786, 847, 891, 944, 978, 1030, 1066, 1073, 1116, 1123, 1170, 1185, 1201, 1244, 1254, 1308, 1343, 1348, 1378, 1429, 1444, 1474, 1480, 1493, 1505, 1511, 1518, 1532, 1842, 2986, 3002, 3084, 3086, 3090, 3094, 3111, 3129, 3134, 3138, 3149
Zero-point energy: 453 kJ/mol
Entropy at 298.15 K (vibrations below 60 cm^-1 counted as 60): 383.1 J/(mol K)
Rotational constants (GHz): 2.824, 1.273, 1.139

COC(=O)[C@@H]1C[C@H](Br)OC1=O, C6H7BrO4

Frequencies (harmonic, cm-1): 36, 60, 80, 137, 142, 162, 242, 280, 311, 348, 398, 495, 586, 599, 654, 708, 765, 804, 865, 904, 956, 998, 1039, 1066, 1105, 1149, 1186, 1200, 1215, 1222, 1284, 1290, 1323, 1343, 1368, 1478, 1491, 1498, 1505, 1798, 1881, 3070, 3073, 3115, 3155, 3163, 3175, 3190
Zero-point energy: 346 kJ/mol
Entropy at 298.15 K (vibrations below 60 cm^-1 counted as 60): 438.2 J/(mol K)
Rotational constants (GHz): 0.999, 0.737, 0.564